Conformers (calculated, isolated molecules, atoms numbered as in the SMILES, hydrogens last, machine-learned potential, ±0.1 kcal/mol)

C1CCC[C@@H]2[C@@H](CC1)C[C@@H]1SCO[C@@H]21:

{"conformer": "1", "shape": "differs in other angles", "delta_e_kcal_per_mol": 0.00}
{"conformer": "2", "shape": "differs in other angles", "delta_e_kcal_per_mol": 0.49}
{"conformer": "3", "shape": "differs in other angles", "delta_e_kcal_per_mol": 2.08}
{"conformer": "4", "shape": "differs in other angles", "delta_e_kcal_per_mol": 3.27}
{"conformer": "5", "shape": "differs in other angles", "delta_e_kcal_per_mol": 6.47}

C1CCC[C@@H]2[C@@H](CC1)C[C@H]1SCO[C@@H]21:

{"conformer": "1", "shape": "differs in other angles", "delta_e_kcal_per_mol": 0.00}
{"conformer": "2", "shape": "differs in other angles", "delta_e_kcal_per_mol": 1.65}
{"conformer": "3", "shape": "differs in other angles", "delta_e_kcal_per_mol": 3.37}
{"conformer": "4", "shape": "differs in other angles", "delta_e_kcal_per_mol": 4.70}
{"conformer": "5", "shape": "differs in other angles", "delta_e_kcal_per_mol": 5.05}